Computed enthalpies of homolysis (isolated molecules, 298.15 K, ±2 kJ/mol):

**CSC(O)C=Cc1ccc(N)cc1**

bond,radicals formed,enthalpy of homolysis (kJ/mol)
C-S,C[S] + Nc1ccc(C=C[CH]O)cc1,220
C-S,methyl radical ([CH3]) + Nc1ccc(C=CC(O)[S])cc1,309
C-O,CS[CH]C=Cc1ccc(N)cc1 + hydroxyl radical ([OH]),314
C-H,CS[C](O)C=Cc1ccc(N)cc1 + hydrogen atom ([H]),319
N-H,CSC(O)C=Cc1ccc([NH])cc1 + hydrogen atom ([H]),371
C-H,[CH2]SC(O)C=Cc1ccc(N)cc1 + hydrogen atom ([H]),398
C-C,CS[CH]O + [CH]=Cc1ccc(N)cc1,402
O-H,CSC([O])C=Cc1ccc(N)cc1 + hydrogen atom ([H]),429
C-N,CSC(O)C=Cc1cc[c]cc1 + amino radical ([NH2]),437
C-H,CSC(O)C=[C]c1ccc(N)cc1 + hydrogen atom ([H]),439
C-H,CSC(O)[C]=Cc1ccc(N)cc1 + hydrogen atom ([H]),461
C-H,CSC(O)C=Cc1[c]cc(N)cc1 + hydrogen atom ([H]),468
C-H,CSC(O)C=Cc1c[c]c(N)cc1 + hydrogen atom ([H]),473
C-C,[CH]=CC(O)SC + Nc1cc[c]cc1,497

**CON1CCC(C(F)(F)F)CC1**

bond,radicals formed,enthalpy of homolysis (kJ/mol)
C-O,methyl radical ([CH3]) + [O]N1CCC(C(F)(F)F)CC1,230
N-O,methoxy radical (C[O]) + FC(F)(F)C1CC[N]CC1,235
C-H,CON1[CH]CC(C(F)(F)F)CC1 + hydrogen atom ([H]),398
C-H,[CH2]ON1CCC(C(F)(F)F)CC1 + hydrogen atom ([H]),405
C-H,CON1CC[C](C(F)(F)F)CC1 + hydrogen atom ([H]),418
C-C,CON1CC[CH]CC1 + F[C](F)F,422
C-H,CON1C[CH]C(C(F)(F)F)CC1 + hydrogen atom ([H]),424
C-F,CON1CCC([C](F)F)CC1 + fluorine atom ([F]),535

**CC(=O)Nc1c[nH]c([N+](=O)[O-])n1**

bond,radicals formed,enthalpy of homolysis (kJ/mol)
C-N,CC(=O)Nc1c[nH][c]n1 + O=[N+][O-],312
C-N,acetyl radical (C[C]=O) + [NH]c1c[nH]c([N+](=O)[O-])n1,356
C-C,methyl radical ([CH3]) + O=[C]Nc1c[nH]c([N+](=O)[O-])n1,379
N-H,CC(=O)NC1=C[N]C([N+](=O)[O-])=N1 + hydrogen atom ([H]),387
C-H,[CH2]C(=O)Nc1c[nH]c([N+](=O)[O-])n1 + hydrogen atom ([H]),410
N-H,CC(=O)[N]c1c[nH]c([N+](=O)[O-])n1 + hydrogen atom ([H]),417
C-N,CC([NH])=O + O=[N+]([O-])c1n[c]c[nH]1,499
C-H,CC(=O)Nc1[c][nH]c([N+](=O)[O-])n1 + hydrogen atom ([H]),513

**CC(C)(F)CC=O**

bond,radicals formed,enthalpy of homolysis (kJ/mol)
C-C,C[C](C)F + [CH2]C=O,346
C-C,[CH2]C(C)(C)F + formyl radical ([CH]=O),353
C-H,CC(C)(F)C[C]=O + hydrogen atom ([H]),374
C-C,methyl radical ([CH3]) + C[C](F)CC=O,382
C-H,CC(C)(F)[CH]C=O + hydrogen atom ([H]),387
C-H,[CH2]C(C)(F)CC=O + hydrogen atom ([H]),433
C-F,C[C](C)CC=O + fluorine atom ([F]),483